Computed conformers (isolated molecules, atoms numbered as in the SMILES, hydrogens last, ±0.4 kJ/mol):

N#C/N=C/C=C\C=O:

conformer	shape	energy above the lowest (kJ/mol)
1	N3-C4-C5-C6 180°; C5-C6-C7-O8 0°	0.0
2	N3-C4-C5-C6 22°; C5-C6-C7-O8 -174°	10.9

N#C/N=C\C=C/C=O:

conformer	shape	energy above the lowest (kJ/mol)
1	N3-C4-C5-C6 -180°; C5-C6-C7-O8 -2°	0.0
2	N3-C4-C5-C6 54°; C5-C6-C7-O8 179°	15.2

N#C/N=C\C=C\C=O:

conformer	shape	energy above the lowest (kJ/mol)
1	N3-C4-C5-C6 -180°; C5-C6-C7-O8 180°	0.0
2	N3-C4-C5-C6 -179°; C5-C6-C7-O8 0°	8.6
3	N3-C4-C5-C6 1°; C5-C6-C7-O8 -180°	14.1
4	N3-C4-C5-C6 0°; C5-C6-C7-O8 1°	16.0

CC/C=C/C=N\F:

conformer	shape	energy above the lowest (kJ/mol)
1	C1-C2-C3-C4 0°; C3-C4-C5-N6 180°	0.0
2	C1-C2-C3-C4 118°; C3-C4-C5-N6 179°	0.5
3	C1-C2-C3-C4 119°; C3-C4-C5-N6 3°	13.8

CC/C=C\C=N/F:

conformer	shape	energy above the lowest (kJ/mol)
1	C1-C2-C3-C4 117°; C3-C4-C5-N6 -179°	0.0
2	C1-C2-C3-C4 0°; C3-C4-C5-N6 -180°	12.1
3	C1-C2-C3-C4 118°; C3-C4-C5-N6 -53°	12.4
4	C1-C2-C3-C4 135°; C3-C4-C5-N6 51°	13.3

CC/C=C\C=N\F:

conformer	shape	energy above the lowest (kJ/mol)
1	C1-C2-C3-C4 113°; C3-C4-C5-N6 -179°	0.0
2	C1-C2-C3-C4 97°; C3-C4-C5-N6 -26°	9.0
3	C1-C2-C3-C4 143°; C3-C4-C5-N6 25°	10.1